Bonds broken and formed (calculated, isolated molecules, 298.15 K, bond dissociation enthalpies in kJ/mol, ±2 kJ/mol)

CC#CC=CN=[N+]=[N-] + water, O → CC#CO + C=CN=[N+]=[N-]
Broken: C-C in CC#CC=CN=[N+]=[N-] 584.7, O-H in water, O 496.4
Formed: C-O in CC#CO 504.0, C-H in C=CN=[N+]=[N-] 472.9
ΔH = 1081.1 - 976.9 = 104.2 kJ/mol